**Calculated enthalpies of homolysis (isolated molecules, 298.15 K, ±0.02 eV)**

O=C(O)CC=Cc1ccccc1:

bond	radicals formed	enthalpy of homolysis (eV)
C-C	O=[C]O + [CH2]C=Cc1ccccc1	3.177
C-H	O=C(O)[CH]C=Cc1ccccc1 + [H]	3.331
C-C	[CH2]C(=O)O + [CH]=Cc1ccccc1	4.199
C-H	O=C(O)CC=[C]c1ccccc1 + [H]	4.527
C-O	O=[C]CC=Cc1ccccc1 + [OH]	4.730
O-H	[O]C(=O)CC=Cc1ccccc1 + [H]	4.756
C-H	O=C(O)C[C]=Cc1ccccc1 + [H]	4.768
C-H	O=C(O)CC=Cc1[c]cccc1 + [H]	4.868
C-H	O=C(O)CC=Cc1c[c]ccc1 + [H]	4.883
C-H	O=C(O)CC=Cc1cc[c]cc1 + [H]	4.900
C-C	[CH]=CCC(=O)O + [c]1ccccc1	5.060

O=C(O)Cc1cccc(C=Cc2cccs2)c1:

bond	radicals formed	enthalpy of homolysis (eV)
C-C	O=[C]O + [CH2]c1cccc(C=Cc2cccs2)c1	3.449
C-H	O=C(O)[CH]c1cccc(C=Cc2cccs2)c1 + [H]	3.680
C-C	[CH2]C(=O)O + [c]1cccc(C=Cc2cccs2)c1	4.246
C-H	O=C(O)Cc1cccc(C=[C]c2cccs2)c1 + [H]	4.441
C-H	O=C(O)Cc1cccc([C]=Cc2cccs2)c1 + [H]	4.557
C-O	O=[C]Cc1cccc(C=Cc2cccs2)c1 + [OH]	4.716
O-H	[O]C(=O)Cc1cccc(C=Cc2cccs2)c1 + [H]	4.728
C-H	O=C(O)Cc1cc[c]c(C=Cc2cccs2)c1 + [H]	4.866
C-H	O=C(O)Cc1[c]c(C=Cc2cccs2)ccc1 + [H]	4.872
C-H	O=C(O)Cc1c[c]cc(C=Cc2cccs2)c1 + [H]	4.882
C-H	O=C(O)Cc1[c]ccc(C=Cc2cccs2)c1 + [H]	4.918
C-H	O=C(O)Cc1cccc(C=Cc2c[c]cs2)c1 + [H]	5.010
C-H	O=C(O)Cc1cccc(C=Cc2[c]ccs2)c1 + [H]	5.012
C-H	O=C(O)Cc1cccc(C=Cc2cc[c]s2)c1 + [H]	5.098
C-C	O=C(O)Cc1c[c]ccc1 + [CH]=Cc1cccs1	5.122
C-C	[CH]=Cc1cccc(CC(=O)O)c1 + [c]1cccs1	5.349

O=C(O)c1cccc(C=CC2CC2)c1:

bond	radicals formed	enthalpy of homolysis (eV)
C-H	O=C(O)c1cccc(C=C[C]2CC2)c1 + [H]	3.908
C-H	O=C(O)c1cccc([C]=CC2CC2)c1 + [H]	4.502
C-H	O=C(O)c1cccc(C=[C]C2CC2)c1 + [H]	4.604
C-C	O=[C]O + [c]1cccc(C=CC2CC2)c1	4.634
C-H	O=C(O)c1cccc(C=CC2[CH]C2)c1 + [H]	4.714
O-H	[O]C(=O)c1cccc(C=CC2CC2)c1 + [H]	4.738
C-O	O=[C]c1cccc(C=CC2CC2)c1 + [OH]	4.749
C-C	[CH]=Cc1cccc(C(=O)O)c1 + [CH]1CC1	4.779
C-H	O=C(O)c1[c]c(C=CC2CC2)ccc1 + [H]	4.861
C-H	O=C(O)c1cc[c]c(C=CC2CC2)c1 + [H]	4.862
C-H	O=C(O)c1c[c]cc(C=CC2CC2)c1 + [H]	4.896
C-H	O=C(O)c1[c]ccc(C=CC2CC2)c1 + [H]	4.952
C-C	O=C(O)c1c[c]ccc1 + [CH]=CC1CC1	5.047

O=C(O)c1cccc(C=CCO)c1:

bond	radicals formed	enthalpy of homolysis (eV)
C-O	[CH2]C=Cc1cccc(C(=O)O)c1 + [OH]	3.248
C-H	O=C(O)c1cccc(C=C[CH]O)c1 + [H]	3.295
C-C	[CH]=Cc1cccc(C(=O)O)c1 + [CH2]O	4.238
C-H	O=C(O)c1cccc([C]=CCO)c1 + [H]	4.538
O-H	[O]CC=Cc1cccc(C(=O)O)c1 + [H]	4.589
C-C	O=[C]O + OCC=Cc1c[c]ccc1	4.630
C-H	O=C(O)c1cccc(C=[C]CO)c1 + [H]	4.744
O-H	[O]C(=O)c1cccc(C=CCO)c1 + [H]	4.753
C-O	O=[C]c1cccc(C=CCO)c1 + [OH]	4.756
C-H	O=C(O)c1cc[c]c(C=CCO)c1 + [H]	4.871
C-H	O=C(O)c1c[c]cc(C=CCO)c1 + [H]	4.901
C-H	O=C(O)c1[c]c(C=CCO)ccc1 + [H]	4.915
C-H	O=C(O)c1[c]ccc(C=CCO)c1 + [H]	4.954
C-C	O=C(O)c1c[c]ccc1 + [CH]=CCO	5.077

O=C(O)c1cccc(C=CCc2ccccc2)c1:

bond	radicals formed	enthalpy of homolysis (eV)
C-H	O=C(O)c1cccc(C=C[CH]c2ccccc2)c1 + [H]	3.397
C-C	[CH2]C=Cc1cccc(C(=O)O)c1 + [c]1ccccc1	3.649
C-C	[CH]=Cc1cccc(C(=O)O)c1 + [CH2]c1ccccc1	3.873
C-H	O=C(O)c1cccc([C]=CCc2ccccc2)c1 + [H]	4.541
C-C	O=[C]O + [c]1cccc(C=CCc2ccccc2)c1	4.637
C-H	O=C(O)c1cccc(C=[C]Cc2ccccc2)c1 + [H]	4.679
O-H	[O]C(=O)c1cccc(C=CCc2ccccc2)c1 + [H]	4.737
C-O	O=[C]c1cccc(C=CCc2ccccc2)c1 + [OH]	4.749
C-H	O=C(O)c1cc[c]c(C=CCc2ccccc2)c1 + [H]	4.863
C-H	O=C(O)c1cccc(C=CCc2c[c]ccc2)c1 + [H]	4.880
C-H	O=C(O)c1cccc(C=CCc2[c]cccc2)c1 + [H]	4.889
C-H	O=C(O)c1cccc(C=CCc2cc[c]cc2)c1 + [H]	4.894
C-H	O=C(O)c1c[c]cc(C=CCc2ccccc2)c1 + [H]	4.897
C-H	O=C(O)c1[c]c(C=CCc2ccccc2)ccc1 + [H]	4.921
C-H	O=C(O)c1[c]ccc(C=CCc2ccccc2)c1 + [H]	4.950
C-C	O=C(O)c1c[c]ccc1 + [CH]=CCc1ccccc1	5.105

O=C(O)c1cccc(C=CS)c1:

bond	radicals formed	enthalpy of homolysis (eV)
S-H	O=C(O)c1cccc(C=C[S])c1 + [H]	3.370
C-S	[CH]=Cc1cccc(C(=O)O)c1 + [SH]	3.755
C-H	O=C(O)c1cccc([C]=CS)c1 + [H]	4.512
C-H	O=C(O)c1cccc(C=[C]S)c1 + [H]	4.564
C-C	O=[C]O + SC=Cc1c[c]ccc1	4.632
O-H	[O]C(=O)c1cccc(C=CS)c1 + [H]	4.752
C-O	O=[C]c1cccc(C=CS)c1 + [OH]	4.756
C-H	O=C(O)c1cc[c]c(C=CS)c1 + [H]	4.802
C-H	O=C(O)c1[c]c(C=CS)ccc1 + [H]	4.840
C-H	O=C(O)c1c[c]cc(C=CS)c1 + [H]	4.901
C-H	O=C(O)c1[c]ccc(C=CS)c1 + [H]	4.957
C-C	O=C(O)c1c[c]ccc1 + [CH]=CS	5.069

O=Cc1cccc(C=CCc2ccccc2)c1:

bond	radicals formed	enthalpy of homolysis (eV)
C-H	O=Cc1cccc(C=C[CH]c2ccccc2)c1 + [H]	3.399
C-C	[CH2]C=Cc1cccc(C=O)c1 + [c]1ccccc1	3.650
C-C	[CH]=Cc1cccc(C=O)c1 + [CH2]c1ccccc1	3.873
C-H	O=[C]c1cccc(C=CCc2ccccc2)c1 + [H]	3.943
C-C	[CH]=O + [c]1cccc(C=CCc2ccccc2)c1	4.300
C-H	O=Cc1cccc([C]=CCc2ccccc2)c1 + [H]	4.531
C-H	O=Cc1cccc(C=[C]Cc2ccccc2)c1 + [H]	4.679
C-H	O=Cc1cc[c]c(C=CCc2ccccc2)c1 + [H]	4.862
C-H	O=Cc1cccc(C=CCc2c[c]ccc2)c1 + [H]	4.880
C-H	O=Cc1[c]c(C=CCc2ccccc2)ccc1 + [H]	4.887
C-H	O=Cc1cccc(C=CCc2[c]cccc2)c1 + [H]	4.887
C-H	O=Cc1c[c]cc(C=CCc2ccccc2)c1 + [H]	4.892
C-H	O=Cc1cccc(C=CCc2cc[c]cc2)c1 + [H]	4.894
C-H	O=Cc1[c]ccc(C=CCc2ccccc2)c1 + [H]	4.931
C-C	O=Cc1c[c]ccc1 + [CH]=CCc1ccccc1	5.100

O=[N+]([O-])C=Cc1cccc([SiH3])c1:

bond	radicals formed	enthalpy of homolysis (eV)
C-N	O=[N+][O-] + [CH]=Cc1cccc([SiH3])c1	3.109
Si-H	O=[N+]([O-])C=Cc1cccc([SiH2])c1 + [H]	3.912
C-Si	O=[N+]([O-])C=Cc1c[c]ccc1 + [SiH3]	4.246
C-H	O=[N+]([O-])C=[C]c1cccc([SiH3])c1 + [H]	4.577
C-H	O=[N+]([O-])C=Cc1[c]c([SiH3])ccc1 + [H]	4.811
C-H	O=[N+]([O-])C=Cc1cc[c]c([SiH3])c1 + [H]	4.843
C-H	O=[N+]([O-])C=Cc1[c]ccc([SiH3])c1 + [H]	4.867
C-H	O=[N+]([O-])C=Cc1c[c]cc([SiH3])c1 + [H]	4.891
C-H	O=[N+]([O-])[C]=Cc1cccc([SiH3])c1 + [H]	5.045
C-C	[CH]=C[N+](=O)[O-] + [SiH3]c1c[c]ccc1	5.183